## Bonds broken and formed (calculated, isolated molecules, 298.15 K, bond dissociation enthalpies in kcal/mol, from a machine-learned potential, ±0.5 kcal/mol)

ON=Cc1ccco1 + CCl → C + ON=Cc1cc(Cl)co1: ΔH -1.7 kcal/mol
  broken: H-C in ON=Cc1ccco1 120.0, C-Cl in CCl 83.6
  formed: H-C in C 104.7, C-Cl in ON=Cc1cc(Cl)co1 100.6

ON=Cc1ccncc1 + CCl → CC(=NO)c1ccncc1 + Cl: ΔH -11.2 kcal/mol
  broken: C-H in ON=Cc1ccncc1 104.3, C-Cl in CCl 83.6
  formed: C-C in CC(=NO)c1ccncc1 96.1, H-Cl in Cl 103.0